## Computed isomers of C10H9ClFN (gas phase, 298.15 K, ±0.01 eV)

{"isomer": "FC/N=C/C=C/c1ccc(Cl)cc1", "delta_h_relative_to_the_lowest_isomer_listed_ev": 0.000}
{"isomer": "FC/N=C/C=C\\c1ccc(Cl)cc1", "delta_h_relative_to_the_lowest_isomer_listed_ev": 0.136}
{"isomer": "FC/N=C\\C=C\\c1ccc(Cl)cc1", "delta_h_relative_to_the_lowest_isomer_listed_ev": 0.186}
{"isomer": "FC/N=C\\C=C/c1ccc(Cl)cc1", "delta_h_relative_to_the_lowest_isomer_listed_ev": 0.345}